Conformers, calculated (isolated molecules, atoms numbered as in the SMILES, hydrogens last, ±0.4 kJ/mol)

C#C[C@@]1(O)COCN1[C@@H](CC[C@H]1Cc2scnc21)C(F)F:

conformer: shape, ΔE (kJ/mol)
1: C2-C3-O4-H23 174°; C7-N8-C9-C10 -72°; N8-C9-C10-C11 -67°; C9-C10-C11-C12 72°; C10-C11-C12-C13 150°; hydrogen bond O4-H···N17 1.83 Å, 0.00
2: C2-C3-O4-H23 -39°; C7-N8-C9-C10 166°; N8-C9-C10-C11 -61°; C9-C10-C11-C12 149°; C10-C11-C12-C13 -172°; hydrogen bond O4-H···N17 1.87 Å, 10.29
3: C2-C3-O4-H23 -167°; C7-N8-C9-C10 -69°; N8-C9-C10-C11 -60°; C9-C10-C11-C12 -177°; C10-C11-C12-C13 73°, 10.34
4: C2-C3-O4-H23 -71°; C7-N8-C9-C10 -76°; N8-C9-C10-C11 -174°; C9-C10-C11-C12 170°; C10-C11-C12-C13 -169°, 13.19
5: C2-C3-O4-H23 -67°; C7-N8-C9-C10 -76°; N8-C9-C10-C11 -176°; C9-C10-C11-C12 63°; C10-C11-C12-C13 178°, 18.54

C#C[C@@]1(O)COCN1[C@H](CC[C@@H]1Cc2scnc21)C(F)F:

1: C2-C3-O4-H23 -52°; C7-N8-C9-C10 78°; N8-C9-C10-C11 85°; C9-C10-C11-C12 -51°; C10-C11-C12-C13 -171°; hydrogen bond O4-H···N17 1.84 Å, 0.00
2: C2-C3-O4-H23 -39°; C7-N8-C9-C10 103°; N8-C9-C10-C11 142°; C9-C10-C11-C12 -66°; C10-C11-C12-C13 -178°; hydrogen bond O4-H···N17 1.97 Å, 7.34
3: C2-C3-O4-H23 51°; C7-N8-C9-C10 71°; N8-C9-C10-C11 65°; C9-C10-C11-C12 -158°; C10-C11-C12-C13 167°, 13.06
4: C2-C3-O4-H23 -176°; C7-N8-C9-C10 -154°; N8-C9-C10-C11 70°; C9-C10-C11-C12 -169°; C10-C11-C12-C13 -73°, 19.84
5: C2-C3-O4-H23 -70°; C7-N8-C9-C10 50°; N8-C9-C10-C11 -78°; C9-C10-C11-C12 172°; C10-C11-C12-C13 -74°, 21.67

C#C[C@@]1(O)COCN1[C@H](CC[C@H]1Cc2scnc21)C(F)F:

1: C2-C3-O4-H23 -45°; C7-N8-C9-C10 92°; N8-C9-C10-C11 69°; C9-C10-C11-C12 71°; C10-C11-C12-C13 176°; hydrogen bond O4-H···N17 2.00 Å, 0.00
2: C2-C3-O4-H23 168°; C7-N8-C9-C10 58°; N8-C9-C10-C11 67°; C9-C10-C11-C12 86°; C10-C11-C12-C13 -170°, 5.79
3: C2-C3-O4-H23 168°; C7-N8-C9-C10 53°; N8-C9-C10-C11 66°; C9-C10-C11-C12 -160°; C10-C11-C12-C13 -51°, 7.28
4: C2-C3-O4-H23 -171°; C7-N8-C9-C10 -64°; N8-C9-C10-C11 -69°; C9-C10-C11-C12 64°; C10-C11-C12-C13 164°; hydrogen bond O4-H···N17 1.86 Å, 7.49
5: C2-C3-O4-H23 -68°; C7-N8-C9-C10 57°; N8-C9-C10-C11 54°; C9-C10-C11-C12 174°; C10-C11-C12-C13 -168°, 7.79

C#C[C@@]1(O)NCC[C@@]1(F)C#Cc1cnsn1:

1: C2-C3-O4-H18 -179°, 0.00
2: C2-C3-O4-H18 79°, 5.16
3: C2-C3-O4-H18 -66°, 5.31
4: C2-C3-O4-H18 49°, 10.25
5: C2-C3-O4-H18 -160°, 10.75

C#C[C@@]1(O)NCC[C@]1(F)C#Cc1cnsn1:

1: C2-C3-O4-H18 79°, 0.00
2: C2-C3-O4-H18 -52°, 4.12
3: C2-C3-O4-H18 -59°, 5.50
4: C2-C3-O4-H18 -58°, 5.59
5: C2-C3-O4-H18 -60°, 5.61

C#C[C@@]1(O)OC[C@@H](N)[C@@H]2CC[C@](C=C)(C(C)=O)N[C@@H]21:

1: C2-C3-O4-H21 65°; C6-C7-N8-H25 57°; C11-C12-C13-C14 120°; C11-C12-C15-C16 -147°, 0.00
2: C2-C3-O4-H21 57°; C6-C7-N8-H25 -62°; C11-C12-C13-C14 149°; C11-C12-C15-C16 45°, 1.58
3: C2-C3-O4-H21 57°; C6-C7-N8-H25 62°; C11-C12-C13-C14 142°; C11-C12-C15-C16 -152°, 3.31
4: C2-C3-O4-H21 -87°; C6-C7-N8-H25 47°; C11-C12-C13-C14 156°; C11-C12-C15-C16 49°; hydrogen bond O4-H···N18 2.02 Å, 7.76
5: C2-C3-O4-H21 39°; C6-C7-N8-H25 -170°; C11-C12-C13-C14 132°; C11-C12-C15-C16 81°; hydrogen bond N18-H···O17 2.11 Å, 12.38